A relaxed molecule, computed positions (Å). Atoms in the order of the SMILES, hydrogens last

atom x y z
C1 0.613 -3.854 0.857
C2 1.231 -2.877 -0.092
O3 1.718 -3.154 -1.163
O4 1.173 -1.629 0.396
C5 1.567 -0.559 -0.482
C6 0.750 0.645 -0.098
O7 -0.590 0.346 -0.431
C8 -1.525 1.295 -0.140
C9 -2.844 0.957 -0.444
C10 -3.863 1.858 -0.188
C11 -3.583 3.103 0.372
C12 -2.271 3.431 0.671
C13 -1.232 2.535 0.420
C14 3.061 -0.267 -0.319
N15 3.870 -1.245 -0.777
O16 3.456 0.769 0.180
H17 1.015 -3.705 1.857
H18 -0.460 -3.672 0.901
H19 0.805 -4.863 0.514
H20 1.351 -0.857 -1.507
H21 1.112 1.513 -0.652
H22 0.859 0.845 0.969
H23 -3.042 -0.013 -0.878
H24 -4.882 1.588 -0.426
H25 -4.381 3.805 0.571
H26 -2.039 4.393 1.105
H27 -0.217 2.815 0.660
H28 4.862 -1.126 -0.679
H29 3.485 -2.075 -1.196

Bonds of each atom but hydrogen, with their lengths:
C1: C2 1.496, H17 1.088, H18 1.089, H19 1.083
C2: C1 1.496, O3 1.209, O4 1.341
O3: C2 1.209
O4: C2 1.341, C5 1.439
C5: O4 1.439, C6 1.505, C14 1.531, H20 1.089
C6: C5 1.505, O7 1.413, H21 1.092, H22 1.091
O7: C6 1.413, C8 1.364
C8: O7 1.364, C9 1.395, C13 1.392
C9: C8 1.395, C10 1.384, H23 1.081
C10: C9 1.384, C11 1.394, H24 1.081
C11: C10 1.394, C12 1.385, H25 1.081
C12: C11 1.385, C13 1.395, H26 1.081
C13: C8 1.392, C12 1.395, H27 1.080
C14: C5 1.531, N15 1.349, O16 1.216
N15: C14 1.349, H28 1.004, H29 1.006
O16: C14 1.216

Double bonds: C2=O3, C14=O16
Aromatic bonds: C8:C9, C8:C13, C9:C10, C10:C11, C11:C12, C12:C13

SMILES: CC(=O)O[C@@H](COc1ccccc1)C(N)=O